A molecule relaxed and distorted: computed positions (Å); atoms in the order of the SMILES, hydrogens last

O=C(CBr)OO[N+](=O)[O-]

Relaxed:
atom x y z
O1 1.03 1.00 -0.63
C2 0.20 0.71 0.17
C3 0.25 0.92 1.65
Br4 0.98 -0.67 2.48
O5 -1.00 0.09 -0.14
O6 -1.11 -0.11 -1.52
N7 -0.33 -1.34 -1.89
O8 0.23 -1.89 -1.01
O9 -0.44 -1.53 -3.06
H10 0.93 1.74 1.87
H11 -0.73 1.08 2.08

0.40 eV higher:
atom x y z
O1 1.04 1.00 -0.66
C2 0.19 0.70 0.17
C3 0.27 0.93 1.67
Br4 0.98 -0.66 2.48
O5 -1.02 0.12 -0.16
O6 -1.10 -0.10 -1.52
N7 -0.32 -1.37 -1.84
O8 0.23 -1.89 -1.03
O9 -0.45 -1.51 -3.08
H10 0.96 1.72 1.89
H11 -0.72 1.09 2.06